Bonds broken and formed, calculated (isolated molecules, 298.15 K, bond dissociation enthalpies in kcal/mol, machine-learned potential, ±0.5 kcal/mol)

CCC(=O)C=CCN + hydrogen sulfide, S -> CCS + NCC=CC=O
Broken: C-C in CCC(=O)C=CCN 83.1, S-H in hydrogen sulfide, S 90.9
Formed: C-S in CCS 74.3, C-H in NCC=CC=O 90.4
ΔH = 174.0 - 164.7 = 9.3 kcal/mol

CCC(=O)C=CCNC(C)=O + hydrogen, [H][H] -> CCC(=O)C=CCN + acetaldehyde, CC=O
Broken: N-C in CCC(=O)C=CCNC(C)=O 96.9, H-H in hydrogen, [H][H] 104.1
Formed: N-H in CCC(=O)C=CCN 100.7, C-H in acetaldehyde, CC=O 89.1
ΔH = 201.0 - 189.8 = 11.2 kcal/mol